Computed reaction thermochemistry (gas phase, 298.15 K, ±0.7 kcal/mol)

reaction,type,ΔH (kcal/mol),Gibbs energy of reaction (kcal/mol)
CC(=O)OOC(=O)Cc1ccc(C(F)(F)F)cc1 + ClCl → CC(=O)OOC(=O)Cc1ccc(C(F)(F)F)c(Cl)c1 + Cl,chlorination of the aromatic ring,-25.9,-24.8
CC(=O)OOC(=O)Cc1ccc(C(F)(F)F)cc1 + C → CC(=O)OOC=O + CCc1ccc(C(F)(F)F)cc1,exchange of groups with methane,9.0,5.8
CC(=O)OOC(=O)Cc1ccc(C(F)(F)F)cc1 + ClCl → CC(=O)OOC(=O)Cc1ccc(C(F)(F)F)cc1Cl + Cl,chlorination of the aromatic ring,-28.8,-28.0
CC(=O)OOC(=O)Cc1ccc(C(F)(F)F)cc1 + [H][H] → CC(=O)O + O=C(O)Cc1ccc(C(F)(F)F)cc1,reduction of the peroxide with hydrogen,-79.4,-83.9
CC(=O)OOC(=O)Cc1ccc(Cl)cc1 + ClCl → CC(=O)OOC(=O)C(Cl)c1ccc(Cl)cc1 + Cl,chlorination of a saturated carbon,-23.8,-23.4
CC(=O)OOC(=O)Cc1ccc(Cl)cc1 + ClCl → O=C(CCl)OOC(=O)Cc1ccc(Cl)cc1 + Cl,chlorination of a saturated carbon,-21.3,-20.3
CC(=O)OOC(=O)Cc1ccc(Cl)cc1 + C → CC(=O)OOC(C)=O + Cc1ccc(Cl)cc1,exchange of groups with methane,1.1,-2.6
CC(=O)OOC(=O)Cc1ccc(Cl)cc1 + [H][H] → CC(=O)O + O=C(O)Cc1ccc(Cl)cc1,reduction of the peroxide with hydrogen,-79.4,-83.9
CC(=O)OOC(=O)Cc1ccc(F)cc1 + C → CC(=O)OOC(C)=O + Cc1ccc(F)cc1,exchange of groups with methane,1.3,-2.3
CC(=O)OOC(=O)Cc1ccc(F)cc1 + [H][H] → CC(=O)O + O=C(O)Cc1ccc(F)cc1,reduction of the peroxide with hydrogen,-79.4,-83.8
CC(=O)OOC(=O)Cc1ccc(F)cc1 + O[N+](=O)[O-] → CC(=O)OOC(=O)Cc1ccc(F)cc1[N+](=O)[O-] + O,nitration of the aromatic ring with nitric acid,-27.1,-25.1
CC(=O)OOC(=O)Cc1ccc(F)cc1 + ClCl → CC(=O)OOC(=O)C(Cl)c1ccc(F)cc1 + Cl,chlorination of a saturated carbon,-24.2,-23.6
CC(=O)OOC(=O)Cc1cccs1 + [H][H] → CC(=O)O + O=C(O)Cc1cccs1,reduction of the peroxide with hydrogen,-79.8,-84.0
CC(=O)OOC(=O)Cc1cccs1 + O[N+](=O)[O-] → CC(=O)OOC(=O)Cc1cc([N+](=O)[O-])cs1 + O,nitration of the aromatic ring with nitric acid,-28.6,-26.9
CC(=O)OOC(=O)Cc1cccs1 + O[N+](=O)[O-] → CC(=O)OOC(=O)Cc1ccc([N+](=O)[O-])s1 + O,nitration of the aromatic ring with nitric acid,-26.6,-24.9
CC(=O)OOC(=O)Cc1cccs1 + ClCl → CC(=O)OOC(=O)Cc1sccc1Cl + Cl,chlorination of the aromatic ring,-28.6,-28.1
CCC(=O)OOC(C)=O + C → CC(=O)OOC=O + CCC,exchange of groups with methane,11.1,9.8
CCC(=O)OOC(C)=O + ClCl → CCC(=O)OOC(=O)CCl + Cl,chlorination of a saturated carbon,-21.6,-20.7
CCC(=O)OOC(C)=O + [H][H] → CC(=O)O + CCC(=O)O,reduction of the peroxide with hydrogen,-79.7,-83.4
CCC(=O)OOC(C)=O + ClCl → CC(=O)OOC(=O)C(C)Cl + Cl,chlorination of a saturated carbon,-25.3,-24.4
CCCC(=O)OOC(C)=O + [H][H] → CC(=O)O + CCCC(=O)O,reduction of the peroxide with hydrogen,-79.2,-83.1
CCCC(=O)OOC(C)=O + ClCl → CCCC(=O)OOC(=O)CCl + Cl,chlorination of a saturated carbon,-21.1,-20.0
CCCC(=O)OOC(C)=O + C → CC(=O)OOC(C)=O + CCC,exchange of groups with methane,3.3,1.3
CCCC(=O)OOC(C)=O + ClCl → CCC(Cl)C(=O)OOC(C)=O + Cl,chlorination of a saturated carbon,-25.8,-25.1
COCC(=O)OOC(C)=O + C → CC + COCC(=O)OOC=O,exchange of groups with methane,11.2,11.2
COCC(=O)OOC(C)=O + ClCl → CC(=O)OOC(=O)COCCl + Cl,chlorination of a saturated carbon,-31.8,-30.9
COCC(=O)OOC(C)=O + ClCl → COCC(=O)OOC(=O)CCl + Cl,chlorination of a saturated carbon,-21.4,-20.4
COCC(=O)OOC(C)=O + [H][H] → CC(=O)O + COCC(=O)O,reduction of the peroxide with hydrogen,-80.3,-84.2
COCCC(=O)OOC(C)=O + [H][H] → CC(=O)O + COCCC(=O)O,reduction of the peroxide with hydrogen,-79.4,-83.5
COCCC(=O)OOC(C)=O + ClCl → COCC(Cl)C(=O)OOC(C)=O + Cl,chlorination of a saturated carbon,-23.5,-23.1
COCCC(=O)OOC(C)=O + C → CC(=O)OOC=O + CCCOC,exchange of groups with methane,10.6,8.2
COCCC(=O)OOC(C)=O + ClCl → COCCC(=O)OOC(=O)CCl + Cl,chlorination of a saturated carbon,-21.6,-20.5